Bond dissociation enthalpy by substituent (computed, isolated molecules, 298.15 K, from a machine-learned potential, ±0.5 kcal/mol)

{"substituent": "trimethylsilyl", "molecule": "CC(C)(C)c1ccc([Si](C)(C)C)cc1", "product": "CC(C)(C)c1c[c]c([Si](C)(C)C)cc1 + [H]", "bond_dissociation_enthalpy_kcal_per_mol": 110.3}
{"substituent": "silyl", "molecule": "CC(C)(C)c1ccc([SiH3])cc1", "product": "CC(C)(C)c1c[c]c([SiH3])cc1 + [H]", "bond_dissociation_enthalpy_kcal_per_mol": 110.9}
{"substituent": "aminomethyl", "molecule": "CC(C)(C)c1ccc(CN)cc1", "product": "CC(C)(C)c1c[c]c(CN)cc1 + [H]", "bond_dissociation_enthalpy_kcal_per_mol": 112.1}
{"substituent": "methoxy", "molecule": "COc1ccc(C(C)(C)C)cc1", "product": "COc1[c]cc(C(C)(C)C)cc1 + [H]", "bond_dissociation_enthalpy_kcal_per_mol": 112.2}
{"substituent": "H", "molecule": "tert-butylbenzene (CC(C)(C)c1ccccc1)", "product": "CC(C)(C)c1c[c]ccc1 + [H]", "bond_dissociation_enthalpy_kcal_per_mol": 112.3}
{"substituent": "cyclopropyl", "molecule": "CC(C)(C)c1ccc(C2CC2)cc1", "product": "CC(C)(C)c1c[c]c(C2CC2)cc1 + [H]", "bond_dissociation_enthalpy_kcal_per_mol": 112.4}
{"substituent": "acetamido", "molecule": "CC(=O)Nc1ccc(C(C)(C)C)cc1", "product": "CC(=O)Nc1[c]cc(C(C)(C)C)cc1 + [H]", "bond_dissociation_enthalpy_kcal_per_mol": 112.6}
{"substituent": "amino", "molecule": "CC(C)(C)c1ccc(N)cc1", "product": "CC(C)(C)c1c[c]c(N)cc1 + [H]", "bond_dissociation_enthalpy_kcal_per_mol": 112.9}
{"substituent": "carboxy", "molecule": "CC(C)(C)c1ccc(C(=O)O)cc1", "product": "CC(C)(C)c1c[c]c(C(=O)O)cc1 + [H]", "bond_dissociation_enthalpy_kcal_per_mol": 113.5}
{"substituent": "ethynyl", "molecule": "C#Cc1ccc(C(C)(C)C)cc1", "product": "C#Cc1[c]cc(C(C)(C)C)cc1 + [H]", "bond_dissociation_enthalpy_kcal_per_mol": 113.6}
{"substituent": "methylsulfonyl", "molecule": "CC(C)(C)c1ccc(S(C)(=O)=O)cc1", "product": "CC(C)(C)c1c[c]c(S(C)(=O)=O)cc1 + [H]", "bond_dissociation_enthalpy_kcal_per_mol": 114.1}
{"substituent": "chloro", "molecule": "CC(C)(C)c1ccc(Cl)cc1", "product": "CC(C)(C)c1c[c]c(Cl)cc1 + [H]", "bond_dissociation_enthalpy_kcal_per_mol": 114.1}
{"substituent": "hydroxy", "molecule": "CC(C)(C)c1ccc(O)cc1", "product": "CC(C)(C)c1c[c]c(O)cc1 + [H]", "bond_dissociation_enthalpy_kcal_per_mol": 114.5}